## Reaction enthalpies from bond strengths (computed, isolated molecules, 298.15 K, bond dissociation enthalpies in kJ/mol, machine-learned potential, ±2 kJ/mol)

COC(=O)C=Cc1ccc(C)cc1 + hydrogen sulfide, S → COC(=O)S + C=Cc1ccc(C)cc1
Broken: C-C in COC(=O)C=Cc1ccc(C)cc1 447.3, S-H in hydrogen sulfide, S 380.5
Formed: C-S in COC(=O)S 331.8, C-H in C=Cc1ccc(C)cc1 464.1
ΔH = 827.8 - 795.9 = 31.9 kJ/mol

COC=CC(=O)O + hydrogen bromide, Br → COC=CBr + formic acid, O=CO
Broken: C-C in COC=CC(=O)O 453.9, Br-H in hydrogen bromide, Br 364.7
Formed: C-Br in COC=CBr 332.1, C-H in formic acid, O=CO 411.6
ΔH = 818.6 - 743.7 = 74.9 kJ/mol

COC=CC(C)(C)C + chloromethane, CCl → COC=C(C)C(C)(C)C + hydrogen chloride, Cl
Broken: C-H in COC=CC(C)(C)C 457.2, C-Cl in chloromethane, CCl 349.7
Formed: C-C in COC=C(C)C(C)(C)C 405.4, H-Cl in hydrogen chloride, Cl 431.1
ΔH = 806.9 - 836.5 = -29.6 kJ/mol

COC=CC(C)C + water, O → methyl hydroperoxide, COO + C=CC(C)C
Broken: O-C in COC=CC(C)C 418.9, O-H in water, O 496.4
Formed: O-O in methyl hydroperoxide, COO 184.3, C-H in C=CC(C)C 464.3
ΔH = 915.3 - 648.6 = 266.7 kJ/mol